Enthalpies of isomers of C9H15FN5OP, calculated (gas phase, 298.15 K, ±1.1 kJ/mol):

| isomer | enthalpy above the lowest of these (kJ/mol) |
| --- | --- |
| CP(C)c1nnc(N)c(F)c1[C@@](C)(N)/C=N/O | 0.0 |
| CP(C)c1nnc(N)c(F)c1[C@@](C)(N)/C=N\O | 1.3 |